Bond dissociation enthalpies (computed, gas phase, 298.15 K, some bonds left out, from a machine-learned potential, ±0.5 kcal/mol)

CC(=O)c1cnc(S)nc1

bond	radicals formed	bond dissociation enthalpy (kcal/mol)
C-C	methyl radical, [CH3] + O=[C]c1cnc(S)nc1	85.9
C-S	CC(=O)c1cn[c]nc1 + sulfanyl radical, [SH]	88.2
S-H	CC(=O)c1cnc([S])nc1 + hydrogen atom, [H]	89.7
C-H	[CH2]C(=O)c1cnc(S)nc1 + hydrogen atom, [H]	96.7
C-C	acetyl radical, C[C]=O + Sc1nc[c]cn1	99.5
C-H	CC(=O)c1[c]nc(S)nc1 + hydrogen atom, [H]	106.0

CN(C)CNC(=O)NCN

bond	radicals formed	bond dissociation enthalpy (kcal/mol)
C-N	C[N]C + [CH2]NC(=O)NCN	78.2
C-N	methyl radical, [CH3] + C[N]CNC(=O)NCN	82.1
C-N	[CH2]NC(=O)NCN(C)C + amino radical, [NH2]	83.5
C-N	[CH2]N(C)C + [NH]C(=O)NCN	87.2
C-N	CN(C)CNC([NH])=O + [CH2]N	89.3
C-H	CN(C)[CH]NC(=O)NCN + hydrogen atom, [H]	92.9
C-H	[CH2]N(C)CNC(=O)NCN + hydrogen atom, [H]	93.6
C-H	CN(C)CNC(=O)N[CH]N + hydrogen atom, [H]	94.9
C-N	CN(C)CN[C]=O + [NH]CN	95.9
C-N	CN(C)C[NH] + NCN[C]=O	96.7
N-H	CN(C)CNC(=O)NC[NH] + hydrogen atom, [H]	102.5
N-H	CN(C)CNC(=O)[N]CN + hydrogen atom, [H]	105.3
N-H	CN(C)C[N]C(=O)NCN + hydrogen atom, [H]	106.9

COC(O)(CN)C[SiH3]

bond	radicals formed	bond dissociation enthalpy (kcal/mol)
C-C	CO[C](O)C[SiH3] + [CH2]N	83.5
C-O	methyl radical, [CH3] + NCC([O])(O)C[SiH3]	85.9
C-C	CO[C](O)CN + [CH2][SiH3]	85.9
C-Si	[CH2]C(O)(CN)OC + [SiH3]	87.2
C-O	methoxy radical, C[O] + NC[C](O)C[SiH3]	88.9
C-N	[CH2]C(O)(C[SiH3])OC + amino radical, [NH2]	90.2
Si-H	COC(O)(CN)C[SiH2] + hydrogen atom, [H]	92.7
C-H	COC(O)([CH]N)C[SiH3] + hydrogen atom, [H]	94.6
C-H	[CH2]OC(O)(CN)C[SiH3] + hydrogen atom, [H]	96.3
C-H	COC(O)([CH][SiH3])CN + hydrogen atom, [H]	97.7
N-H	COC(O)(C[NH])C[SiH3] + hydrogen atom, [H]	102.0
C-O	CO[C](CN)C[SiH3] + hydroxyl radical, [OH]	102.5
O-H	COC([O])(CN)C[SiH3] + hydrogen atom, [H]	108.5

CCOC(=O)C(O)C#N

bond	radicals formed	bond dissociation enthalpy (kcal/mol)
C-C	CCO[C]=O + N#C[CH]O	78.1
C-H	CCOC(=O)[C](O)C#N + hydrogen atom, [H]	82.0
C-O	CCOC(=O)[CH]C#N + hydroxyl radical, [OH]	83.1
C-C	methyl radical, [CH3] + [CH2]OC(=O)C(O)C#N	92.1
C-O	ethyl radical, [CH2]C + N#CC(O)C([O])=O	95.8
C-C	CCOC(=O)[CH]O + [C]#N	98.9
C-H	C[CH]OC(=O)C(O)C#N + hydrogen atom, [H]	98.9
C-H	[CH2]COC(=O)C(O)C#N + hydrogen atom, [H]	103.0
C-O	CC[O] + N#CC(O)[C]=O	103.9
O-H	CCOC(=O)C([O])C#N + hydrogen atom, [H]	112.3

O=C(O)C1CCCC(CO)O1

bond	radicals formed	bond dissociation enthalpy (kcal/mol)
C-C	O=C(O)C1CCC[CH]O1 + [CH2]O	86.5
C-C	O=[C]O + OCC1CCC[CH]O1	87.8
C-O	[CH2]C1CCCC(C(=O)O)O1 + hydroxyl radical, [OH]	95.5
C-H	O=C(O)C1CCCC([CH]O)O1 + hydrogen atom, [H]	96.0
C-H	O=C(O)C1CCC[C](CO)O1 + hydrogen atom, [H]	97.1
C-H	O=C(O)C1C[CH]CC(CO)O1 + hydrogen atom, [H]	99.8
C-H	O=C(O)C1[CH]CCC(CO)O1 + hydrogen atom, [H]	100.6
C-H	O=C(O)C1CC[CH]C(CO)O1 + hydrogen atom, [H]	100.9
O-H	[O]CC1CCCC(C(=O)O)O1 + hydrogen atom, [H]	106.3
C-O	O=[C]C1CCCC(CO)O1 + hydroxyl radical, [OH]	108.9
O-H	[O]C(=O)C1CCCC(CO)O1 + hydrogen atom, [H]	110.2

O=Cc1cc2ccc(-c3ccccc3)cc2o1

bond	radicals formed	bond dissociation enthalpy (kcal/mol)
C-H	O=[C]c1cc2ccc(-c3ccccc3)cc2o1 + hydrogen atom, [H]	91.4
C-C	formyl radical, [CH]=O + [c]1cc2ccc(-c3ccccc3)cc2o1	105.3
C-H	O=Cc1cc2ccc(-c3[c]cccc3)cc2o1 + hydrogen atom, [H]	112.5
C-H	O=Cc1cc2ccc(-c3c[c]ccc3)cc2o1 + hydrogen atom, [H]	112.7
C-H	O=Cc1cc2ccc(-c3cc[c]cc3)cc2o1 + hydrogen atom, [H]	113.1
C-H	O=Cc1cc2c[c]c(-c3ccccc3)cc2o1 + hydrogen atom, [H]	113.1
C-H	O=Cc1cc2[c]cc(-c3ccccc3)cc2o1 + hydrogen atom, [H]	113.8
C-H	O=Cc1cc2ccc(-c3ccccc3)[c]c2o1 + hydrogen atom, [H]	115.3
C-C	O=Cc1cc2cc[c]cc2o1 + phenyl radical, [c]1ccccc1	118.5
C-H	O=Cc1[c]c2ccc(-c3ccccc3)cc2o1 + hydrogen atom, [H]	120.8

CSc1cc(C(N)=O)on1

bond	radicals formed	bond dissociation enthalpy (kcal/mol)
C-S	methyl radical, [CH3] + NC(=O)c1cc([S])no1	73.5
C-S	C[S] + NC(=O)c1c[c]no1	92.3
C-H	[CH2]Sc1cc(C(N)=O)on1 + hydrogen atom, [H]	96.0
C-N	CSc1cc([C]=O)on1 + amino radical, [NH2]	103.1
C-C	CSc1c[c]on1 + N[C]=O	106.8
N-H	CSc1cc(C([NH])=O)on1 + hydrogen atom, [H]	115.2
C-H	CSc1[c]c(C(N)=O)on1 + hydrogen atom, [H]	123.1

CC(=O)CC1NC(=O)C1[Si](C)(C)C

bond	radicals formed	bond dissociation enthalpy (kcal/mol)
C-C	acetyl radical, C[C]=O + [CH2]C1NC(=O)C1[Si](C)(C)C	84.6
C-C	[CH2]C(C)=O + C[Si](C)(C)C1[CH]NC1=O	84.8
C-C	methyl radical, [CH3] + C[Si](C)(C)C1C(=O)NC1C[C]=O	85.7
C-Si	CC(=O)CC1NC(=O)C1[Si](C)C + methyl radical, [CH3]	92.6
C-H	CC(=O)[CH]C1NC(=O)C1[Si](C)(C)C + hydrogen atom, [H]	92.9
C-Si	CC(=O)CC1[CH]C(=O)N1 + C[Si](C)C	94.2
C-H	[CH2]C(=O)CC1NC(=O)C1[Si](C)(C)C + hydrogen atom, [H]	96.4
C-H	CC(=O)C[C]1NC(=O)C1[Si](C)(C)C + hydrogen atom, [H]	96.4
C-H	CC(=O)CC1NC(=O)[C]1[Si](C)(C)C + hydrogen atom, [H]	97.7
C-H	[CH2][Si](C)(C)C1C(=O)NC1CC(C)=O + hydrogen atom, [H]	101.5
N-H	CC(=O)CC1[N]C(=O)C1[Si](C)(C)C + hydrogen atom, [H]	108.0